Conformers (calculated, gas phase, atoms numbered as in the SMILES, hydrogens last, ±0.4 kJ/mol):

**COc1ccc(C[C@@H](Cl)[C@@H]2CO2)cc1**

conformer	shape	energy above the lowest (kJ/mol)
1	C1-O2-C3-C4 -1°; C5-C6-C7-C8 91°; C6-C7-C8-Cl9 -67°; C7-C8-C10-C11 139°	0.0
2	C1-O2-C3-C4 -180°; C5-C6-C7-C8 90°; C6-C7-C8-Cl9 -68°; C7-C8-C10-C11 138°	0.2
3	C1-O2-C3-C4 180°; C5-C6-C7-C8 83°; C6-C7-C8-Cl9 69°; C7-C8-C10-C11 144°	1.1

**CP(C)[C@@H](Cl)CCC#N**

conformer	shape	energy above the lowest (kJ/mol)
1	C1-P2-C4-Cl5 52°; P2-C4-C6-C7 171°; C4-C6-C7-C8 -59°	0.0
2	C1-P2-C4-Cl5 51°; P2-C4-C6-C7 171°; C4-C6-C7-C8 -177°	2.9
3	C1-P2-C4-Cl5 67°; P2-C4-C6-C7 177°; C4-C6-C7-C8 -61°	3.0
4	C1-P2-C4-Cl5 69°; P2-C4-C6-C7 -59°; C4-C6-C7-C8 178°	7.1
5	C1-P2-C4-Cl5 168°; P2-C4-C6-C7 179°; C4-C6-C7-C8 -176°	7.1